Calculated bond lengths and angles (gas phase, atoms numbered as in the SMILES, hydrogens last)

O=C(O)C/C=C/[C@H]1C[C@@H]1C(F)F:

bond: length (Å)
O1=C2: 1.202
C2-O3: 1.349
C2-C4: 1.506
C4-C5: 1.493
C5=C6: 1.332
C6-C7: 1.481
C7-C8: 1.509
C8-C9: 1.503
C9-C10: 1.490
C10-F11: 1.362
C10-F12: 1.362
C9-C7: 1.497

angle: value (degrees)
O1-C2-O3: 122.7
O1-C2-C4: 126.1
O3-C2-C4: 111.2
C2-C4-C5: 112.5
C4-C5-C6: 123.3
C5-C6-C7: 125.1
C6-C7-C8: 119.8
C6-C7-C9: 120.7
C8-C7-C9: 60.0
C7-C8-C9: 59.6
C8-C9-C10: 119.7
C8-C9-C7: 60.4
C10-C9-C7: 119.5
C9-C10-F11: 110.1

O=C(O)C/C=C\[C@H]1C[C@H]1C(F)F:

bond: length (Å)
O1=C2: 1.203
C2-O3: 1.347
C2-C4: 1.509
C4-C5: 1.497
C5=C6: 1.334
C6-C7: 1.486
C7-C8: 1.503
C8-C9: 1.500
C9-C10: 1.487
C10-F11: 1.362
C10-F12: 1.365
C9-C7: 1.511

angle: value (degrees)
O1-C2-O3: 122.6
O1-C2-C4: 125.7
O3-C2-C4: 111.6
C2-C4-C5: 112.8
C4-C5-C6: 126.4
C5-C6-C7: 127.6
C6-C7-C8: 123.6
C6-C7-C9: 119.6
C8-C7-C9: 59.7
C7-C8-C9: 60.4
C8-C9-C10: 117.0
C8-C9-C7: 59.9
C10-C9-C7: 118.3
C9-C10-F11: 110.1

O=C(O)C/C=C\[C@H]1C[C@@H]1C(F)F:

bond: length (Å)
O1=C2: 1.202
C2-O3: 1.349
C2-C4: 1.506
C4-C5: 1.496
C5=C6: 1.335
C6-C7: 1.473
C7-C8: 1.509
C8-C9: 1.496
C9-C10: 1.490
C10-F11: 1.361
C10-F12: 1.361
C9-C7: 1.508

angle: value (degrees)
O1-C2-O3: 122.6
O1-C2-C4: 126.3
O3-C2-C4: 111.1
C2-C4-C5: 112.5
C4-C5-C6: 125.2
C5-C6-C7: 126.5
C6-C7-C8: 119.2
C6-C7-C9: 118.1
C8-C7-C9: 59.5
C7-C8-C9: 60.2
C8-C9-C10: 119.8
C8-C9-C7: 60.3
C10-C9-C7: 119.1
C9-C10-F11: 110.1